Calculated bonds broken and formed (gas phase, 298.15 K, bond dissociation enthalpies in kJ/mol, machine-learned potential, ±2 kJ/mol)

CC(C)(C)CC(N)CF + ClCl -> CC(C)(Cl)CC(N)CF + CCl
Broken: C-C in CC(C)(C)CC(N)CF 356.1, Cl-Cl in ClCl 242.0
Formed: C-Cl in CC(C)(Cl)CC(N)CF 350.6, C-Cl in CCl 349.7
ΔH = 598.1 - 700.3 = -102.2 kJ/mol

CSCC(=O)OCCl + [H][H] -> OCCl + CSCC=O
Broken: O-C in CSCC(=O)OCCl 401.1, H-H in [H][H] 435.4
Formed: O-H in OCCl 440.0, C-H in CSCC=O 376.7
ΔH = 836.5 - 816.7 = 19.8 kJ/mol

CSCC=COC(C)=O + Cl -> CC(=O)OCl + C=CCSC
Broken: O-C in CSCC=COC(C)=O 421.3, Cl-H in Cl 431.1
Formed: O-Cl in CC(=O)OCl 196.7, C-H in C=CCSC 466.0
ΔH = 852.4 - 662.7 = 189.7 kJ/mol